# Effects of one substituent (calculated, gas phase)

## Length of the C-C bond

substituent	molecule	length of the C-C bond (Å)
ethyl	CCCCO (1-butanol)	1.511
ethynyl	C#CCCO ((2-hydroxyethyl)acetylene)	1.527
4-aminophenyl	Nc1ccc(CCO)cc1	1.525
silyl	OCC[SiH3]	1.516
4-methylphenyl	Cc1ccc(CCO)cc1	1.526
methylperoxy	COOCCO	1.511
4-pyridyl	OCCc1ccncc1	1.527
phenyl	OCCc1ccccc1 ((2-hydroxyethyl)benzene)	1.526
aminomethyl	NCCCO	1.521
methoxymethyl	COCCCO	1.520
trimethylsilyl	C[Si](C)(C)CCO	1.518
trifluoromethoxy	OCCOC(F)(F)F	1.506
acetyl	CC(=O)CCO	1.518
4-nitrophenyl	O=[N+]([O-])c1ccc(CCO)cc1	1.527
methoxy	COCCO	1.507
hydroxymethyl	OCCCO	1.521
chloro	OCCCl	1.510
2-furyl	OCCc1ccco1 (2-(2-hydroxyethyl)furan)	1.526
4-(trifluoromethyl)phenyl	OCCc1ccc(C(F)(F)F)cc1	1.526
dimethoxyphosphoryloxy	COP(=O)(OC)OCCO	1.515

## Length of the N-S bond

substituent	molecule	length of the N-S bond (Å)
bromo	C#CCNS(=O)(=O)c1cccc(Br)c1	1.636
mercapto	C#CCNS(=O)(=O)c1cccc(S)c1	1.638
dimethylamino	C#CCNS(=O)(=O)c1cccc(N(C)C)c1	1.642
acetamido	C#CCNS(=O)(=O)c1cccc(NC(C)=O)c1	1.639
cyano	C#CCNS(=O)(=O)c1cccc(C#N)c1	1.630
ethyl	C#CCNS(=O)(=O)c1cccc(CC)c1	1.641
cyclopropyl	C#CCNS(=O)(=O)c1cccc(C2CC2)c1	1.641
trifluoromethyl	C#CCNS(=O)(=O)c1cccc(C(F)(F)F)c1	1.634
vinyl	C#CCNS(=O)(=O)c1cccc(C=C)c1	1.639
amino	C#CCNS(=O)(=O)c1cccc(N)c1	1.641
nitro	C#CCNS(=O)(=O)c1cccc([N+](=O)[O-])c1	1.633
carbamoyl	C#CCNS(=O)(=O)c1cccc(C(N)=O)c1	1.637
chloro	C#CCNS(=O)(=O)c1cccc(Cl)c1	1.637
hydroxy	C#CCNS(=O)(=O)c1cccc(O)c1	1.639
aminomethyl	C#CCNS(=O)(=O)c1cccc(CN)c1	1.640
methoxycarbonyl	C#CCNS(=O)(=O)c1cccc(C(=O)OC)c1	1.638
methylthio	C#CCNS(=O)(=O)c1cccc(SC)c1	1.639
fluoro	C#CCNS(=O)(=O)c1cccc(F)c1	1.637
methyl	C#CCNS(=O)(=O)c1cccc(C)c1	1.640
isopropyl	C#CCNS(=O)(=O)c1cccc(C(C)C)c1	1.641

## Length of the N:O bond

substituent	molecule	length of the N:O bond (Å)
acetoxy	CC(=O)Oc1cc(C(F)(F)F)no1	1.390
H	FC(F)(F)c1ccon1	1.379
trifluoromethyl	FC(F)(F)c1cc(C(F)(F)F)on1	1.378
amino	Nc1cc(C(F)(F)F)no1	1.399
hydroxymethyl	OCc1cc(C(F)(F)F)no1	1.386
carbamoyl	NC(=O)c1cc(C(F)(F)F)no1	1.379
hydroxy	Oc1cc(C(F)(F)F)no1	1.400
acetyl	CC(=O)c1cc(C(F)(F)F)no1	1.375
vinyl	C=Cc1cc(C(F)(F)F)no1	1.381
chloro	FC(F)(F)c1cc(Cl)on1	1.386
benzyl	FC(F)(F)c1cc(Cc2ccccc2)on1	1.385
methoxycarbonyl	COC(=O)c1cc(C(F)(F)F)no1	1.374
tert-butyl	CC(C)(C)c1cc(C(F)(F)F)no1	1.384
methylsulfonyl	CS(=O)(=O)c1cc(C(F)(F)F)no1	1.382
fluoro	Fc1cc(C(F)(F)F)no1	1.393
phenyl	FC(F)(F)c1cc(-c2ccccc2)on1	1.381